Computed enthalpies of isomers of C11H17N (gas phase, 298.15 K, machine-learned potential, ±2 kJ/mol):

| isomer | relative enthalpy (kJ/mol) |
| --- | --- |
| Cc1cc(C(C)(C)C)ccc1N | 0 |
| CC(C)(C)[C@H](N)c1ccccc1 | 26 |
| CCc1[nH]cc2c1CC(C)(C)C2 | 52 |
| C=CC[C@H]1CC[C@@H](C#N)[C@@H](C)C1 | 79 |
| C(#C[C@H]1CCCN1)C1CCCC1 | 231 |